A relaxed molecule, calculated positions (pm). Atoms in the order of the SMILES, hydrogens last

**COC/C=C/C=C\C=C/C(N)=O**

Bonds of each atom but hydrogen, with their lengths:
C1: O2 141.2, H13 109.5, H14 108.6, H15 109.2
O2: C1 141.2, C3 141.5
C3: O2 141.5, C4 149.6, H16 109.0, H17 109.6
C4: C3 149.6, C5 134.1, H18 108.5
C5: C4 134.1, C6 144.9, H19 108.4
C6: C5 144.9, C7 135.2, H20 108.4
C7: C6 135.2, C8 144.7, H21 107.8
C8: C7 144.7, C9 134.9, H22 108.2
C9: C8 134.9, C10 148.3, H23 108.3
C10: C9 148.3, N11 136.4, O12 121.9
N11: C10 136.4, H24 100.2, H25 100.3
O12: C10 121.9

Positions:
C1 273.2 331.3 -75.4
O2 232.7 385.1 48.7
C3 107.3 334.8 90.7
C4 113.3 190.5 129.7
C5 37.3 94.8 74.4
C6 44.3 -44.2 114.9
C7 -28.1 -147.2 65.6
C8 -127.8 -133.6 -38.4
C9 -202.9 -232.0 -91.9
C10 -198.3 -375.3 -54.1
N11 -286.6 -452.8 -123.3
O12 -123.8 -423.3 29.6
H13 199.3 353.1 -153.2
H14 367.4 378.7 -101.2
H15 287.3 223.1 -70.0
H16 79.1 395.9 176.4
H17 32.2 349.1 12.1
H18 184.5 164.5 207.4
H19 -32.2 123.3 -3.7
H20 115.8 -66.2 193.4
H21 -12.4 -246.4 104.9
H22 -144.8 -34.3 -77.9
H23 -273.8 -205.0 -169.2
H24 -351.5 -414.0 -189.0
H25 -291.6 -550.4 -100.6